Heats of reaction (computed, isolated molecules, 298.15 K, ±0.03 eV)

| reaction | type | reaction enthalpy (eV) | Gibbs energy of reaction (eV) |
| --- | --- | --- | --- |
| CC#CCC(OC)OC + ClCl → CC#CC(Cl)C(OC)OC + Cl | chlorination of a saturated carbon | -1.100 | -1.082 |
| CC#CCC(OC)OC + C → CC#CCC + COCOC | exchange of groups with methane | 0.279 | 0.189 |
| CC#CCC(OC)OC + [H][H] → CC=CCC(OC)OC | hydrogenation of the C#C bond to C=C | -1.682 | -1.274 |
| CC#CCC(OC)OC + ClCl → CC#CCC(Cl)(OC)OC + Cl | chlorination of a saturated carbon | -1.477 | -1.431 |